Computed isomers (gas phase, 298.15 K, ±0.3 kcal/mol)

C13H14O4:

| isomer | enthalpy above the lowest of these (kcal/mol) |
| --- | --- |
| COC(=O)[C@@H]1C[C@@H](Cc2ccccc2)C(=O)O1 | 0.0 |
| COC(=O)[C@@H]1C[C@H](Cc2ccccc2)C(=O)O1 | 0.7 |

C14H20O4S:

| isomer | enthalpy above the lowest of these (kcal/mol) |
| --- | --- |
| CCO[C@@H]1CC[C@@H](Oc2cc(CO)cs2)[C@H](C=O)C1 | 0.0 |
| CCO[C@@H]1CC[C@@H](Oc2cc(CO)cs2)[C@@H](C=O)C1 | 0.9 |
| CCO[C@@H]1CC[C@H](Oc2cc(CO)cs2)[C@H](C=O)C1 | 1.2 |
| CCO[C@@H]1CC[C@H](Oc2cc(CO)cs2)[C@@H](C=O)C1 | 2.4 |

C3H7O2PS:

| isomer | enthalpy above the lowest of these (kcal/mol) |
| --- | --- |
| COC(=O)C[P@@H]S | 0.0 |
| CC(=O)OC[P@@H]S | 0.3 |
| CSC[P@@H]C(=O)O | 7.8 |